Calculated bond strengths (gas phase, 298.15 K, some bonds left out, from a machine-learned potential, ±2 kJ/mol)

**CN(C=O)CCCl**

{"bond": "C-N", "radicals_formed": "[CH3] + O=C[N]CCCl", "bond_dissociation_enthalpy_kj_per_mol": 394.3}
{"bond": "C-N", "radicals_formed": "C[N]CCCl + [CH]=O", "bond_dissociation_enthalpy_kj_per_mol": 392.4}
{"bond": "C-N", "radicals_formed": "C[N]C=O + [CH2]CCl", "bond_dissociation_enthalpy_kj_per_mol": 390.1}
{"bond": "C-C", "radicals_formed": "[CH2]N(C)C=O + [CH2]Cl", "bond_dissociation_enthalpy_kj_per_mol": 342.4}
{"bond": "C-Cl", "radicals_formed": "[CH2]CN(C)C=O + [Cl]", "bond_dissociation_enthalpy_kj_per_mol": 357.5}
{"bond": "C-H", "radicals_formed": "[CH2]N(C=O)CCCl + [H]", "bond_dissociation_enthalpy_kj_per_mol": 393.6}
{"bond": "C-H", "radicals_formed": "CN([C]=O)CCCl + [H]", "bond_dissociation_enthalpy_kj_per_mol": 397.4}
{"bond": "C-H", "radicals_formed": "CN([CH]CCl)C=O + [H]", "bond_dissociation_enthalpy_kj_per_mol": 384.0}
{"bond": "C-H", "radicals_formed": "CN(C=O)C[CH]Cl + [H]", "bond_dissociation_enthalpy_kj_per_mol": 412.9}

**CC(=O)Oc1ccnc(C(C)=O)c1**

{"bond": "C-C", "radicals_formed": "[CH3] + CC(=O)c1cc(O[C]=O)ccn1", "bond_dissociation_enthalpy_kj_per_mol": 392.8}
{"bond": "C-O", "radicals_formed": "C[C]=O + CC(=O)c1cc([O])ccn1", "bond_dissociation_enthalpy_kj_per_mol": 346.5}
{"bond": "C-O", "radicals_formed": "CC([O])=O + CC(=O)c1c[c]ccn1", "bond_dissociation_enthalpy_kj_per_mol": 417.0}
{"bond": "C-C", "radicals_formed": "CC(=O)Oc1c[c]ncc1 + C[C]=O", "bond_dissociation_enthalpy_kj_per_mol": 394.9}
{"bond": "C-C", "radicals_formed": "CC(=O)Oc1ccnc([C]=O)c1 + [CH3]", "bond_dissociation_enthalpy_kj_per_mol": 372.5}
{"bond": "C-H", "radicals_formed": "[CH2]C(=O)Oc1ccnc(C(C)=O)c1 + [H]", "bond_dissociation_enthalpy_kj_per_mol": 412.1}
{"bond": "C-H", "radicals_formed": "CC(=O)Oc1[c]cnc(C(C)=O)c1 + [H]", "bond_dissociation_enthalpy_kj_per_mol": 477.3}
{"bond": "C-H", "radicals_formed": "CC(=O)Oc1c[c]nc(C(C)=O)c1 + [H]", "bond_dissociation_enthalpy_kj_per_mol": 452.7}
{"bond": "C-H", "radicals_formed": "[CH2]C(=O)c1cc(OC(C)=O)ccn1 + [H]", "bond_dissociation_enthalpy_kj_per_mol": 400.0}
{"bond": "C-H", "radicals_formed": "CC(=O)Oc1[c]c(C(C)=O)ncc1 + [H]", "bond_dissociation_enthalpy_kj_per_mol": 487.0}

**C=Cc1cccc(O)c1C(F)(F)F**

{"bond": "C-C", "radicals_formed": "[CH]=C + Oc1ccc[c]c1C(F)(F)F", "bond_dissociation_enthalpy_kj_per_mol": 473.8}
{"bond": "C-O", "radicals_formed": "C=Cc1ccc[c]c1C(F)(F)F + [OH]", "bond_dissociation_enthalpy_kj_per_mol": 461.0}
{"bond": "C-C", "radicals_formed": "C=Cc1[c]c(O)ccc1 + F[C](F)F", "bond_dissociation_enthalpy_kj_per_mol": 445.5}
{"bond": "C-F", "radicals_formed": "C=Cc1cccc(O)c1[C](F)F + [F]", "bond_dissociation_enthalpy_kj_per_mol": 500.7}
{"bond": "C-H", "radicals_formed": "[CH]=Cc1cccc(O)c1C(F)(F)F + [H]", "bond_dissociation_enthalpy_kj_per_mol": 466.3}
{"bond": "C-H", "radicals_formed": "C=[C]c1cccc(O)c1C(F)(F)F + [H]", "bond_dissociation_enthalpy_kj_per_mol": 425.0}
{"bond": "C-H", "radicals_formed": "C=Cc1[c]ccc(O)c1C(F)(F)F + [H]", "bond_dissociation_enthalpy_kj_per_mol": 475.7}
{"bond": "C-H", "radicals_formed": "C=Cc1c[c]cc(O)c1C(F)(F)F + [H]", "bond_dissociation_enthalpy_kj_per_mol": 472.5}
{"bond": "C-H", "radicals_formed": "C=Cc1cc[c]c(O)c1C(F)(F)F + [H]", "bond_dissociation_enthalpy_kj_per_mol": 483.0}
{"bond": "O-H", "radicals_formed": "C=Cc1cccc([O])c1C(F)(F)F + [H]", "bond_dissociation_enthalpy_kj_per_mol": 381.6}

**N#CN1CCOC(C(F)(F)F)C1**

{"bond": "C-N", "radicals_formed": "[C]#N + FC(F)(F)C1C[N]CCO1", "bond_dissociation_enthalpy_kj_per_mol": 454.3}
{"bond": "C-C", "radicals_formed": "N#CN1C[CH]OCC1 + F[C](F)F", "bond_dissociation_enthalpy_kj_per_mol": 396.8}
{"bond": "C-F", "radicals_formed": "N#CN1CCOC([C](F)F)C1 + [F]", "bond_dissociation_enthalpy_kj_per_mol": 531.3}
{"bond": "C-H", "radicals_formed": "N#CN1[CH]COC(C(F)(F)F)C1 + [H]", "bond_dissociation_enthalpy_kj_per_mol": 402.8}
{"bond": "C-H", "radicals_formed": "N#CN1C[CH]OC(C(F)(F)F)C1 + [H]", "bond_dissociation_enthalpy_kj_per_mol": 411.7}
{"bond": "C-H", "radicals_formed": "N#CN1CCO[C](C(F)(F)F)C1 + [H]", "bond_dissociation_enthalpy_kj_per_mol": 407.1}
{"bond": "C-H", "radicals_formed": "N#CN1[CH]C(C(F)(F)F)OCC1 + [H]", "bond_dissociation_enthalpy_kj_per_mol": 402.7}

**C=Cc1ccc(OC)cn1**

{"bond": "C-C", "radicals_formed": "[CH]=C + COc1cc[c]nc1", "bond_dissociation_enthalpy_kj_per_mol": 473.3}
{"bond": "C-O", "radicals_formed": "C=Cc1cc[c]cn1 + C[O]", "bond_dissociation_enthalpy_kj_per_mol": 426.0}
{"bond": "C-O", "radicals_formed": "C=Cc1ccc([O])cn1 + [CH3]", "bond_dissociation_enthalpy_kj_per_mol": 259.4}
{"bond": "C-H", "radicals_formed": "[CH]=Cc1ccc(OC)cn1 + [H]", "bond_dissociation_enthalpy_kj_per_mol": 465.3}
{"bond": "C-H", "radicals_formed": "C=Cc1[c]cc(OC)cn1 + [H]", "bond_dissociation_enthalpy_kj_per_mol": 470.3}
{"bond": "C-H", "radicals_formed": "C=Cc1c[c]c(OC)cn1 + [H]", "bond_dissociation_enthalpy_kj_per_mol": 469.1}
{"bond": "C-H", "radicals_formed": "[CH2]Oc1ccc(C=C)nc1 + [H]", "bond_dissociation_enthalpy_kj_per_mol": 409.3}
{"bond": "C-H", "radicals_formed": "C=Cc1ccc(OC)[c]n1 + [H]", "bond_dissociation_enthalpy_kj_per_mol": 439.6}

**COc1onnc1O**

{"bond": "C-O", "radicals_formed": "[CH3] + [O]c1onnc1O", "bond_dissociation_enthalpy_kj_per_mol": 196.3}
{"bond": "C-O", "radicals_formed": "COc1[c]nno1 + [OH]", "bond_dissociation_enthalpy_kj_per_mol": 478.9}
{"bond": "C-H", "radicals_formed": "[CH2]Oc1onnc1O + [H]", "bond_dissociation_enthalpy_kj_per_mol": 415.4}

**CC1COCCC1Cl**

{"bond": "C-C", "radicals_formed": "[CH3] + ClC1[CH]COCC1", "bond_dissociation_enthalpy_kj_per_mol": 376.5}
{"bond": "C-Cl", "radicals_formed": "CC1[CH]CCOC1 + [Cl]", "bond_dissociation_enthalpy_kj_per_mol": 359.6}
{"bond": "C-H", "radicals_formed": "[CH2]C1COCCC1Cl + [H]", "bond_dissociation_enthalpy_kj_per_mol": 428.2}
{"bond": "C-H", "radicals_formed": "C[C]1COCCC1Cl + [H]", "bond_dissociation_enthalpy_kj_per_mol": 404.8}
{"bond": "C-H", "radicals_formed": "CC1[CH]OCCC1Cl + [H]", "bond_dissociation_enthalpy_kj_per_mol": 407.3}
{"bond": "C-H", "radicals_formed": "CC1CO[CH]CC1Cl + [H]", "bond_dissociation_enthalpy_kj_per_mol": 402.6}
{"bond": "C-H", "radicals_formed": "CC1COC[CH]C1Cl + [H]", "bond_dissociation_enthalpy_kj_per_mol": 419.4}
{"bond": "C-H", "radicals_formed": "CC1COCC[C]1Cl + [H]", "bond_dissociation_enthalpy_kj_per_mol": 406.0}

**CC(=O)NC=C=CCc1cccs1**

{"bond": "C-C", "radicals_formed": "[CH3] + O=[C]NC=C=CCc1cccs1", "bond_dissociation_enthalpy_kj_per_mol": 372.2}
{"bond": "C-N", "radicals_formed": "C[C]=O + [NH]C=C=CCc1cccs1", "bond_dissociation_enthalpy_kj_per_mol": 347.2}
{"bond": "C-N", "radicals_formed": "CC([NH])=O + [CH]=C=CCc1cccs1", "bond_dissociation_enthalpy_kj_per_mol": 361.0}
{"bond": "C-C", "radicals_formed": "[CH]=C=CNC(C)=O + [CH2]c1cccs1", "bond_dissociation_enthalpy_kj_per_mol": 253.8}
{"bond": "C-C", "radicals_formed": "[CH2]C=C=CNC(C)=O + [c]1cccs1", "bond_dissociation_enthalpy_kj_per_mol": 397.5}
{"bond": "C-H", "radicals_formed": "[CH2]C(=O)NC=C=CCc1cccs1 + [H]", "bond_dissociation_enthalpy_kj_per_mol": 408.2}
{"bond": "N-H", "radicals_formed": "CC(=O)[N]C=C=CCc1cccs1 + [H]", "bond_dissociation_enthalpy_kj_per_mol": 399.5}
{"bond": "C-H", "radicals_formed": "CC(=O)N[C]=C=CCc1cccs1 + [H]", "bond_dissociation_enthalpy_kj_per_mol": 387.1}
{"bond": "C-H", "radicals_formed": "CC(=O)NC=C=[C]Cc1cccs1 + [H]", "bond_dissociation_enthalpy_kj_per_mol": 356.4}
{"bond": "C-H", "radicals_formed": "CC(=O)NC=C=C[CH]c1cccs1 + [H]", "bond_dissociation_enthalpy_kj_per_mol": 321.7}
{"bond": "C-H", "radicals_formed": "CC(=O)NC=C=CCc1[c]ccs1 + [H]", "bond_dissociation_enthalpy_kj_per_mol": 483.0}
{"bond": "C-H", "radicals_formed": "CC(=O)NC=C=CCc1c[c]cs1 + [H]", "bond_dissociation_enthalpy_kj_per_mol": 482.4}
{"bond": "C-H", "radicals_formed": "CC(=O)NC=C=CCc1cc[c]s1 + [H]", "bond_dissociation_enthalpy_kj_per_mol": 492.0}